**Isomers (calculated, gas phase, 298.15 K)**

C9H17NS2 (±0.9 kJ/mol):

{"isomer": "CN[C@@H]1CS[C@@]2(C)CSCC[C@H]12", "enthalpy_above_the_lowest_of_these_kj_per_mol": 15}
{"isomer": "CN[C@@H]1CS[C@]2(C)CSCC[C@H]12", "enthalpy_above_the_lowest_of_these_kj_per_mol": 13}
{"isomer": "CN[C@@H]1CS[C@]2(C)CSCC[C@@H]12", "enthalpy_above_the_lowest_of_these_kj_per_mol": 6}
{"isomer": "CN[C@@H]1CS[C@@]2(C)CSCC[C@@H]12", "enthalpy_above_the_lowest_of_these_kj_per_mol": 0}

C14H13NS (±1.1 kJ/mol):

{"isomer": "CS[C@H]1C=C[C@@H](c2ccc(C#N)cc2)C=C1", "enthalpy_above_the_lowest_of_these_kj_per_mol": 2}
{"isomer": "CS[C@H]1C=C[C@H](c2ccc(C#N)cc2)C=C1", "enthalpy_above_the_lowest_of_these_kj_per_mol": 0}

C12H24NO3P (±1.1 kJ/mol):

{"isomer": "C[C@@H]1CC[C@@H](NO)[C@H](C(=O)O[C@@H](C)P(C)C)C1", "enthalpy_above_the_lowest_of_these_kj_per_mol": 9}
{"isomer": "C[C@@H]1CC[C@H](NO)[C@@H](C(=O)O[C@@H](C)P(C)C)C1", "enthalpy_above_the_lowest_of_these_kj_per_mol": 8}
{"isomer": "C[C@@H]1CC[C@@H](NO)[C@@H](C(=O)O[C@@H](C)P(C)C)C1", "enthalpy_above_the_lowest_of_these_kj_per_mol": 5}
{"isomer": "C[C@@H]1CC[C@@H](NO)[C@@H](C(=O)O[C@H](C)P(C)C)C1", "enthalpy_above_the_lowest_of_these_kj_per_mol": 0}

C14H19NO6S (±4 kJ/mol):

{"isomer": "C=Cc1c(O)ccc(NO)c1O[C@@H](CCO)[C@H](SC)C(=O)O", "enthalpy_above_the_lowest_of_these_kj_per_mol": 187}
{"isomer": "COC(=O)[C@@H]1C[C@](C(C)=O)([C@@H](C(=O)O)[C@@H]2[C@@H]3COCS[C@@H]32)N1", "enthalpy_above_the_lowest_of_these_kj_per_mol": 120}
{"isomer": "CS(=O)(=O)c1cc(CN)cc(O)c1C(=O)O[C@@H]1CCCOC1", "enthalpy_above_the_lowest_of_these_kj_per_mol": 0}